Reaction enthalpies from bond strengths, computed (gas phase, 298.15 K, bond dissociation enthalpies in kcal/mol, from a machine-learned potential, ±0.5 kcal/mol)

O=Cc1ncco1 + hydrogen peroxide, OO -> O=Cc1nc(O)co1 + water, O
Broken: C-H in O=Cc1ncco1 119.4, O-O in hydrogen peroxide, OO 50.1
Formed: C-O in O=Cc1nc(O)co1 118.1, H-O in water, O 118.6
ΔH = 169.5 - 236.7 = -67.2 kcal/mol

O=[N+]([O-])c1cocn1 + chloromethane, CCl -> methane, C + O=[N+]([O-])c1coc(Cl)n1
Broken: H-C in O=[N+]([O-])c1cocn1 120.5, C-Cl in chloromethane, CCl 83.6
Formed: H-C in methane, C 104.7, C-Cl in O=[N+]([O-])c1coc(Cl)n1 99.9
ΔH = 204.1 - 204.6 = -0.5 kcal/mol